Computed deprotonation enthalpies (gas phase, 298.15 K, from a machine-learned potential, ±2 kJ/mol)

COC1CCCC([N+](=O)[O-])N1

| ion formed | atom | deprotonation enthalpy (kJ/mol) |
| --- | --- | --- |
| COC1CCC[C-]([N+](=O)[O-])N1 | C | 1476.4 |

COC1CCCCN1

| ion formed | atom | deprotonation enthalpy (kJ/mol) |
| --- | --- | --- |
| COC1CCCC[N-]1 | N | 1601.9 |

CS(=O)(=O)C1CCCC(C(=O)O)N1

| ion formed | atom | deprotonation enthalpy (kJ/mol) |
| --- | --- | --- |
| CS(=O)(=O)C1CCCC(C(=O)[O-])N1 | O | 1391.8 |
| CS(=O)(=O)C1CCCC(C(=O)O)[N-]1 | N | 1455.9 |
| CS(=O)(=O)C1CCC[C-](C(=O)O)N1 | C | 1487.8 |
| [CH2-]S(=O)(=O)C1CCCC(C(=O)O)N1 | C | 1491.8 |
| CS(=O)(=O)[C-]1CCCC(C(=O)O)N1 | C | 1506.5 |

CS(=O)(=O)C1CCCC(C=O)N1

| ion formed | atom | deprotonation enthalpy (kJ/mol) |
| --- | --- | --- |
| CS(=O)(=O)C1CCC[C-](C=O)N1 | C | 1466.4 |
| [CH2-]S(=O)(=O)C1CCCC(C=O)N1 | C | 1497.9 |
| CS(=O)(=O)C1CCCC(C=O)[N-]1 | N | 1505.4 |
| CS(=O)(=O)[C-]1CCCC(C=O)N1 | C | 1530.6 |